Vibrations of O=C(OC1CCCC1)[C@@H]1CNc2ncsc21, C11H14N2O2S (computed, gas phase, harmonic)

Vibrational wavenumbers, cm⁻¹: 13, 27, 46, 69, 79, 108, 150, 187, 230, 253, 273, 319, 394, 441, 476, 512, 533, 574, 582, 585, 658, 700, 709, 761, 790, 793, 806, 817, 855, 873, 882, 911, 922, 947, 970, 979, 1017, 1023, 1031, 1061, 1064, 1103, 1112, 1199, 1206, 1210, 1229, 1237, 1246, 1263, 1274, 1294, 1303, 1318, 1321, 1349, 1355, 1359, 1363, 1382, 1404, 1424, 1482, 1486, 1491, 1500, 1518, 1523, 1590, 1789, 3014, 3047, 3049, 3054, 3057, 3076, 3104, 3113, 3118, 3120, 3129, 3131, 3232, 3576
Zero-point energy: 153.8 kcal/mol
Entropy at 298.15 K (vibrations below 60 cm^-1 counted as 60): 505.2 J/(mol K)
Rotational constants (GHz): 0.956, 0.297, 0.240